## Calculated deprotonation enthalpies (gas phase, 298.15 K, ±0.5 kcal/mol)

### C=CC1CCCCC1S

{"ion_formed": "C=CC1CCCCC1[S-]", "atom": "S", "deprotonation_enthalpy_kcal_per_mol": 350.6}

### SC1C=CCC=C1

{"ion_formed": "[S-]C1C=CCC=C1", "atom": "S", "deprotonation_enthalpy_kcal_per_mol": 350.6}

### C=NOC(=O)CCF

{"ion_formed": "C=NOC(=O)[CH-]CF", "atom": "C", "deprotonation_enthalpy_kcal_per_mol": 355.4}

### CCC1CCCC(O)C1

{"ion_formed": "CCC1CCCC([O-])C1", "atom": "O", "deprotonation_enthalpy_kcal_per_mol": 374.0}

### CCCC(=O)NCCN

{"ion_formed": "CCCC(=O)[N-]CCN", "atom": "N", "deprotonation_enthalpy_kcal_per_mol": 356.1}
{"ion_formed": "CC[CH-]C(=O)NCCN", "atom": "C", "deprotonation_enthalpy_kcal_per_mol": 372.9}
{"ion_formed": "CCCC(=O)NCC[NH-]", "atom": "N", "deprotonation_enthalpy_kcal_per_mol": 380.3}